Electron affinities of radicals, computed (isolated molecules, 298.15 K, machine-learned potential, ±2 kJ/mol)

radical	anion	electron affinity (kJ/mol)
[CH2]C(=O)NC1CCCC(c2ccccc2)C1	[CH2-]C(=O)NC1CCCC(c2ccccc2)C1	155.4
CC(=O)OC1CCC[C](C(=O)O)C1	CC(=O)OC1CCC[C-](C(=O)O)C1	175.5
[CH2]C(=O)NC1CCCC([N+](=O)[O-])C1	[CH2-]C(=O)NC1CCCC([N+](=O)[O-])C1	181.8
[CH2]C(=O)OC1CCCC(C(=O)O)C1	[CH2-]C(=O)OC1CCCC(C(=O)O)C1	188.5
CC(=O)[N]C1CCCC(c2ccccc2)C1	CC(=O)[N-]C1CCCC(c2ccccc2)C1	271.5
CC(=O)[N]C1CCCC([N+](=O)[O-])C1	CC(=O)[N-]C1CCCC([N+](=O)[O-])C1	307.6
CC(=O)OC1CCCC(C([O])=O)C1	CC(=O)OC1CCCC(C(=O)[O-])C1	354.6